Electron affinities of radicals, computed (isolated molecules, 298.15 K, ±2 kJ/mol):

radical: anion; electron affinity (kJ/mol)
[CH2]C(=O)NC1CC(CO)CCC1CN: [CH2-]C(=O)NC1CC(CO)CCC1CN; 180
CC(=O)[N]C1CC(CO)CCC1CN: CC(=O)[N-]C1CC(CO)CCC1CN; 289
CC(=O)NC1CC(C[O])CCC1CN: CC(=O)NC1CC(C[O-])CCC1CN; 214